**Computed binding of pairs of molecules (gas phase, best geometry found, against the relaxed molecules far apart, from a machine-learned potential, ±0.004 eV)**

{"pair": "O=[N+]([O-])C=S with C=O (formaldehyde)", "energy_gained_on_contact_ev": 0.243, "closest_contact": "O···H 2.62 Å"}
{"pair": "C/C=C/CBr with CC#N (acetonitrile)", "energy_gained_on_contact_ev": 0.225, "closest_contact": "H···N 2.54 Å"}
{"pair": "O=C=CC(=O)O with FC(F)F (fluoroform)", "energy_gained_on_contact_ev": 0.227, "closest_contact": "H···F 2.01 Å"}
{"pair": "SC1CCC1 with N (ammonia)", "energy_gained_on_contact_ev": 0.140, "closest_contact": "H···N 2.38 Å"}
{"pair": "NCCCS with FC(F)F (fluoroform)", "energy_gained_on_contact_ev": 0.142, "closest_contact": "N···H 2.43 Å"}
{"pair": "C=CC/C=C/S with C (methane)", "energy_gained_on_contact_ev": 0.044, "closest_contact": "H···H 2.91 Å"}
{"pair": "OCC[C@@H]1CO1 with C1CCOC1 (tetrahydrofuran)", "energy_gained_on_contact_ev": 0.285, "closest_contact": "H···O 1.90 Å"}
{"pair": "CO/C=N/O with CCO (ethanol)", "energy_gained_on_contact_ev": 0.342, "closest_contact": "H···O 1.84 Å"}
{"pair": "c1cncnc1 (pyrimidine) with c1ccccc1 (benzene)", "energy_gained_on_contact_ev": 0.168, "closest_contact": "N···H 3.34 Å"}
{"pair": "[O-][N+]#CBr with O (water)", "energy_gained_on_contact_ev": 0.202, "closest_contact": "Br···O 2.81 Å"}
{"pair": "C[Si](C)(C)CN with C1CO1 (ethylene oxide)", "energy_gained_on_contact_ev": 0.201, "closest_contact": "H···O 2.21 Å"}
{"pair": "C#N (hydrogen cyanide) with [H][H] (hydrogen)", "energy_gained_on_contact_ev": 0.019, "closest_contact": "H···H 2.55 Å"}